## Computed reaction energies (gas phase, 298.15 K, machine-learned potential, ±4 kJ/mol)

reaction: heat of reaction (kJ/mol); ΔG (kJ/mol)
CN(CCO)C(=O)CN -> C=CN(C)C(=O)CN + O: 22.5; -22.2
CN(CCO)C(=O)CN -> CN(CC=O)C(=O)CN + [H][H]: 79.1; 42.4
CN(CCO)C(=O)CN + O -> CNCCO + NCC(=O)O: 23.2; 17.7
CN(CCO)C(=O)CN + C -> CCN(C)C(=O)CN + CO: 30.7; 19.8
CN(CCO)C(=O)CN + C -> CCO + CN(C)C(=O)CN: 25.3; 11.9
CN(CCO)C(=O)CN + ClCl -> NCC(=O)N(CCl)CCO + Cl: -127.7; -124.9
CN(CCO)C(=O)CN + ClCl -> CN(CCO)C(=O)C(N)Cl + Cl: -137.0; -130.9
CC(=O)NC(F)Cc1ccc([N+](=O)[O-])cc1 + O[N+](=O)[O-] -> CC(=O)NC(F)Cc1ccc([N+](=O)[O-])cc1[N+](=O)[O-] + O: -100.4; -90.5
CC(=O)NC(F)Cc1ccc([N+](=O)[O-])cc1 + C -> CC(=O)NCF + CCc1ccc([N+](=O)[O-])cc1: 31.5; 17.7
CC(=O)NC(F)Cc1ccc([N+](=O)[O-])cc1 + ClCl -> CC(=O)NC(F)(Cl)Cc1ccc([N+](=O)[O-])cc1 + Cl: -118.9; -113.5
CC(=O)NC(F)Cc1ccc([N+](=O)[O-])cc1 + O -> CC(=O)O + NC(F)Cc1ccc([N+](=O)[O-])cc1: 2.4; -3.6
CC(=O)NC(F)Cc1ccc([N+](=O)[O-])cc1 + ClCl -> O=C(CCl)NC(F)Cc1ccc([N+](=O)[O-])cc1 + Cl: -110.8; -104.8
CC(=O)NC(F)Cc1ccc([N+](=O)[O-])cc1 + O[N+](=O)[O-] -> CC(=O)NC(F)Cc1ccc([N+](=O)[O-])c([N+](=O)[O-])c1 + O: -79.7; -72.2
CC(=O)NC(F)Cc1ccc([N+](=O)[O-])cc1 + 3 [H][H] -> CC(=O)NC(F)Cc1ccc(N)cc1 + 2 O: -460.6; -447.7
CC(=O)NC(F)Cc1ccc([N+](=O)[O-])cc1 + C -> CC(=O)NC(C)F + Cc1ccc([N+](=O)[O-])cc1: 9.2; -6.2